Conformers (calculated, gas phase, atoms numbered as in the SMILES, hydrogens last, machine-learned potential, ±0.4 kJ/mol)

**COc1ccc(/C=C/C=C/C=C/F)cc1**

conformer	shape	relative energy (kJ/mol)
1	C1-O2-C3-C4 -1°; C5-C6-C7-C8 180°; C7-C8-C9-C10 -180°; C9-C10-C11-C12 180°	0.0
2	C1-O2-C3-C4 1°; C5-C6-C7-C8 -1°; C7-C8-C9-C10 -180°; C9-C10-C11-C12 180°	0.9
3	C1-O2-C3-C4 -180°; C5-C6-C7-C8 2°; C7-C8-C9-C10 -179°; C9-C10-C11-C12 36°	12.6
4	C1-O2-C3-C4 -1°; C5-C6-C7-C8 4°; C7-C8-C9-C10 -180°; C9-C10-C11-C12 36°	13.4

**COc1ccc(/C=C/C=C/C=C\F)cc1**

conformer	shape	relative energy (kJ/mol)
1	C1-O2-C3-C4 -180°; C5-C6-C7-C8 0°; C7-C8-C9-C10 -180°; C9-C10-C11-C12 -180°	0.0
2	C1-O2-C3-C4 0°; C5-C6-C7-C8 1°; C7-C8-C9-C10 -180°; C9-C10-C11-C12 -180°	0.7
3	C1-O2-C3-C4 -180°; C5-C6-C7-C8 -6°; C7-C8-C9-C10 179°; C9-C10-C11-C12 -3°	10.4
4	C1-O2-C3-C4 -2°; C5-C6-C7-C8 2°; C7-C8-C9-C10 180°; C9-C10-C11-C12 -2°	11.2
5	C1-O2-C3-C4 1°; C5-C6-C7-C8 12°; C7-C8-C9-C10 26°; C9-C10-C11-C12 180°	14.8